## Reaction enthalpies from bond strengths, computed (isolated molecules, 298.15 K, bond dissociation enthalpies in kJ/mol, from a machine-learned potential, ±2 kJ/mol)

O=C(O)CC(=Cc1ccco1)C1CC1 + hydrogen, [H][H] -> C=C(CC(=O)O)C1CC1 + furan, c1ccoc1
Broken: C-C in O=C(O)CC(=Cc1ccco1)C1CC1 532.1, H-H in hydrogen, [H][H] 435.4
Formed: C-H in C=C(CC(=O)O)C1CC1 469.5, C-H in furan, c1ccoc1 501.7
ΔH = 967.5 - 971.2 = -3.7 kJ/mol